**Computed conformers (gas phase, atoms numbered as in the SMILES, hydrogens last, from a machine-learned potential, ±0.004 eV)**

CN(c1ccon1)c1cncc2c(NO)c(Cl)ccc12:

| conformer | shape | relative energy (eV) |
| --- | --- | --- |
| 1 | C1-N2-C3-C4 -179°; C1-N2-C8-C9 102°; C12-C13-N14-O15 -68°; C13-N14-O15-H29 131° | 0.000 |
| 2 | C1-N2-C3-C4 178°; C1-N2-C8-C9 -98°; C12-C13-N14-O15 -68°; C13-N14-O15-H29 132° | 0.011 |
| 3 | C1-N2-C3-C4 -166°; C1-N2-C8-C9 41°; C12-C13-N14-O15 67°; C13-N14-O15-H29 -132° | 0.011 |
| 4 | C1-N2-C3-C4 -177°; C1-N2-C8-C9 -92°; C12-C13-N14-O15 -67°; C13-N14-O15-H29 132° | 0.012 |

CN(c1ccsc1)[C@@H]1N[C@@H](S(C)(=O)=O)Cc2ccccc21:

| conformer | shape | relative energy (eV) |
| --- | --- | --- |
| 1 | C1-N2-C3-C4 -174°; C1-N2-C8-N9 73°; N9-C10-S11-C12 87° | 0.000 |
| 2 | C1-N2-C3-C4 177°; C1-N2-C8-N9 61°; N9-C10-S11-C12 -53° | 0.027 |
| 3 | C1-N2-C3-C4 172°; C1-N2-C8-N9 65°; N9-C10-S11-C12 62° | 0.030 |
| 4 | C1-N2-C3-C4 -177°; C1-N2-C8-N9 63°; N9-C10-S11-C12 -160° | 0.040 |

CN(c1ccsc1)c1ccncn1:

| conformer | shape | relative energy (eV) |
| --- | --- | --- |
| 1 | C1-N2-C3-C4 110°; C1-N2-C8-C9 178° | 0.000 |
| 2 | C1-N2-C3-C4 -64°; C1-N2-C8-C9 178° | 0.003 |
| 3 | C1-N2-C3-C4 -142°; C1-N2-C8-C9 6° | 0.068 |
| 4 | C1-N2-C3-C4 37°; C1-N2-C8-C9 -2° | 0.083 |

CN(c1ccsc1)c1ncccc1OCC(=O)Nc1ccccc1:

| conformer | shape | relative energy (eV) |
| --- | --- | --- |
| 1 | C1-N2-C3-C4 111°; C1-N2-C8-N9 -7°; C12-C13-O14-C15 113°; C13-O14-C15-C16 164°; O14-C15-C16-O17 179° | 0.000 |
| 2 | C1-N2-C3-C4 121°; C1-N2-C8-N9 -12°; C12-C13-O14-C15 -14°; C13-O14-C15-C16 -173°; O14-C15-C16-O17 -178° | 0.005 |
| 3 | C1-N2-C3-C4 73°; C1-N2-C8-N9 10°; C12-C13-O14-C15 -7°; C13-O14-C15-C16 78°; O14-C15-C16-O17 -160° | 0.023 |
| 4 | C1-N2-C3-C4 73°; C1-N2-C8-N9 9°; C12-C13-O14-C15 -49°; C13-O14-C15-C16 -83°; O14-C15-C16-O17 174° | 0.023 |

CN(c1cn(C(=O)O)c(CCO)n1)[C@@H]1C[C@@H](F)c2[nH]ccc21:

| conformer | shape | relative energy (eV) |
| --- | --- | --- |
| 1 | C1-N2-C3-C4 -11°; C4-N5-C6-O7 179°; N5-C6-O8-H27 180°; N5-C9-C10-C11 -176°; C9-C10-C11-O12 -63°; hydrogen bond O12-H···N13 2.12 Å | 0.000 |
| 2 | C1-N2-C3-C4 -151°; C4-N5-C6-O7 179°; N5-C6-O8-H27 180°; N5-C9-C10-C11 -176°; C9-C10-C11-O12 -62°; hydrogen bond O12-H···N13 2.11 Å | 0.024 |
| 3 | C1-N2-C3-C4 -149°; C4-N5-C6-O7 -2°; N5-C6-O8-H27 -180°; N5-C9-C10-C11 -176°; C9-C10-C11-O12 -63°; hydrogen bond O12-H···N13 2.10 Å | 0.063 |

CN(c1cn[nH]c1)[C@@]12CCCC[C@@]1(Cl)CCC2:

| conformer | shape | relative energy (eV) |
| --- | --- | --- |
| 1 | C1-N2-C3-C4 61°; C1-N2-C8-C9 52°; N2 on C8 axial; C17 on C8 equatorial; Cl14 on C13 axial; C15 on C13 equatorial | 0.000 |
| 2 | C1-N2-C3-C4 -84°; C1-N2-C8-C9 -179°; N2 on C8 axial; C17 on C8 equatorial; Cl14 on C13 axial; C15 on C13 equatorial | 0.083 |
| 3 | C1-N2-C3-C4 80°; C1-N2-C8-C9 -175°; N2 on C8 axial; C17 on C8 equatorial; Cl14 on C13 axial; C15 on C13 equatorial | 0.086 |